Geometry of COc1ccc(C[C@@H](Cl)C=O)cc1, C10H11ClO2 (calculated, isolated molecules, Å, at the energy minimum)

24
COc1ccc(C[C@@H](Cl)C=O)cc1 C10H11ClO2
C -0.75 1.26 2.68
C 0.06 0.94 0.35
H 0.09 -3.06 -2.77
C -0.27 -0.64 -1.47
O -2.85 0.45 1.82
C 0.85 -2.46 -3.26
C -2.04 0.47 2.72
Cl -0.94 2.47 4.00
H 0.27 2.72 1.52
H 0.38 -1.73 -3.92
C 1.94 -0.30 -0.56
C 1.09 -0.94 -1.47
H 2.99 -0.54 -0.57
H -1.83 0.51 -0.56
H 2.10 1.12 1.03
H -2.22 -0.09 3.66
C -0.77 0.29 -0.56
C 1.42 0.62 0.34
H 0.07 0.62 2.99
O 1.69 -1.82 -2.31
H -0.94 -1.11 -2.16
H -1.38 2.40 0.99
C -0.47 1.93 1.35
H 1.50 -3.10 -3.84

Rotational constants (GHz): 1.868, 0.300, 0.272